Relaxed molecules: calculated positions (Å); atoms in no particular order

| atom | x (Å) | y (Å) | z (Å) |
| --- | --- | --- | --- |
| Br1 | -0.334 | 1.252 | -3.037 |
| H2 | 2.471 | 0.599 | -2.032 |
| H3 | 0.351 | 0.439 | 1.409 |
| C4 | 0.074 | -0.470 | 0.869 |
| N5 | 1.043 | 2.998 | -0.076 |
| C6 | -0.994 | -1.211 | 1.657 |
| N7 | 1.798 | 0.045 | -1.523 |
| H8 | 0.972 | -1.086 | 0.810 |
| H9 | -1.304 | -2.108 | 1.120 |
| H10 | -0.592 | -1.526 | 2.622 |
| C11 | 0.840 | 2.010 | -0.641 |
| H12 | -1.978 | 0.287 | 2.414 |
| C13 | 0.580 | 0.731 | -1.308 |
| H14 | 1.639 | -0.824 | -2.013 |
| H15 | -1.361 | 0.432 | -0.460 |
| O16 | -2.176 | -0.445 | 1.827 |
| H17 | -0.610 | -1.014 | -1.111 |
| C18 | -0.420 | -0.112 | -0.526 |

Bonds of each atom but hydrogen, with their lengths:
Br1: C13 2.024
C4: H3 1.093, C6 1.520, H8 1.091, C18 1.523
N5: C11 1.156
C6: C4 1.520, H9 1.090, H10 1.092, O16 1.419
N7: H2 1.009, C13 1.414, H14 1.010
C11: N5 1.156, C13 1.466
C13: Br1 2.024, N7 1.414, C11 1.466, C18 1.524
O16: C6 1.419, H12 0.959
C18: C4 1.523, C13 1.524, H15 1.089, H17 1.092

Triple bond: N5#C11

SMILES: N#C[C@](N)(Br)CCCO

Atoms in the order of the SMILES: N5, C11, C13, N7, Br1, C18, C4, C6, O16

| atom | x (Å) | y (Å) | z (Å) |
| --- | --- | --- | --- |
| C1 | -1.444 | -1.697 | 3.114 |
| H2 | -0.774 | -3.077 | 0.518 |
| C3 | 1.438 | 0.346 | -0.561 |
| C4 | 2.223 | 0.215 | -1.697 |
| C5 | 0.058 | 1.952 | -1.692 |
| H6 | 3.078 | -0.444 | -1.705 |
| C7 | 1.908 | 0.950 | -2.833 |
| H8 | -2.458 | -1.487 | 2.768 |
| H9 | 1.701 | -0.214 | 0.327 |
| C10 | 0.829 | 1.825 | -2.839 |
| Cl11 | 2.881 | 0.787 | -4.253 |
| H12 | -1.401 | 0.897 | 2.441 |
| C13 | -0.515 | 1.391 | 0.642 |
| H14 | -0.314 | -1.705 | -0.492 |
| C15 | -0.763 | 0.528 | 1.643 |
| H16 | -1.345 | -2.766 | 3.296 |
| C17 | -0.873 | -1.999 | 0.394 |
| P18 | -0.180 | -1.177 | 1.888 |
| H19 | 0.604 | 2.398 | -3.727 |
| H20 | -1.924 | -1.746 | 0.254 |
| H21 | -1.012 | 2.354 | 0.687 |
| C22 | 0.334 | 1.206 | -0.541 |
| H23 | -0.778 | 2.639 | -1.688 |
| H24 | -1.272 | -1.178 | 4.057 |

Bonds of each atom but hydrogen, with their lengths:
C1: H8 1.092, H16 1.089, P18 1.836, H24 1.090
C3: C4 1.387, H9 1.082, C22 1.400
C4: C3 1.387, H6 1.080, C7 1.389
C5: C10 1.388, C22 1.399, H23 1.082
C7: C4 1.389, C10 1.389, Cl11 1.729
C10: C5 1.388, C7 1.389, H19 1.081
Cl11: C7 1.729
C13: C15 1.345, H21 1.085, C22 1.468
C15: H12 1.086, C13 1.345, P18 1.818
C17: H2 1.090, H14 1.088, P18 1.841, H20 1.090
P18: C1 1.836, C15 1.818, C17 1.841
C22: C3 1.400, C5 1.399, C13 1.468

Double bond: C13=C15
Aromatic bonds: C3:C4, C3:C22, C4:C7, C5:C10, C5:C22, C7:C10

C15=C13 Z: P18 and C22 on the same side

SMILES: CP(C)/C=C\c1ccc(Cl)cc1

Atoms in the order of the SMILES: C1, P18, C17, C15, C13, C22, C3, C4, C7, Cl11, C10, C5

| atom | x (Å) | y (Å) | z (Å) |
| --- | --- | --- | --- |
| H1 | -2.930 | -2.768 | 0.387 |
| H2 | -2.375 | -0.521 | -0.466 |
| H3 | -0.669 | 1.581 | 0.968 |
| H4 | 2.192 | 4.427 | 0.084 |
| H5 | 0.058 | 3.474 | -0.584 |
| C6 | -1.583 | -1.202 | -0.181 |
| C7 | 1.903 | 3.436 | 0.402 |
| C8 | -0.861 | 1.137 | -1.698 |
| H9 | -1.127 | -4.343 | 1.008 |
| H10 | 1.240 | -3.654 | 0.778 |
| C11 | 0.447 | -2.969 | 0.515 |
| H12 | 1.078 | 0.542 | -1.292 |
| N13 | -1.655 | 1.596 | -2.402 |
| C14 | -1.895 | -2.471 | 0.295 |
| C15 | -0.883 | -3.356 | 0.644 |
| C16 | 0.289 | 1.536 | 0.446 |
| H17 | 2.600 | 2.894 | 1.029 |
| C18 | -0.253 | -0.810 | -0.312 |
| C19 | 0.758 | -1.701 | 0.040 |
| C20 | 0.736 | 2.906 | 0.045 |
| C21 | 0.124 | 0.585 | -0.762 |
| H22 | 1.014 | 1.084 | 1.123 |
| H23 | 1.794 | -1.404 | -0.066 |

Bonds of each atom but hydrogen, with their lengths:
C6: H2 1.083, C14 1.391, C18 1.393
C7: H4 1.080, H17 1.083, C20 1.331
C8: N13 1.156, C21 1.467
C11: H10 1.080, C15 1.391, C19 1.389
N13: C8 1.156
C14: H1 1.081, C6 1.391, C15 1.389
C15: H9 1.080, C11 1.391, C14 1.389
C16: H3 1.092, C20 1.496, C21 1.546, H22 1.090
C18: C6 1.393, C19 1.393, C21 1.513
C19: C11 1.389, C18 1.393, H23 1.083
C20: H5 1.085, C7 1.331, C16 1.496
C21: C8 1.467, H12 1.092, C16 1.546, C18 1.513

Double bond: C7=C20
Triple bond: C8#N13
Aromatic bonds: C6:C14, C6:C18, C11:C15, C11:C19, C14:C15, C18:C19

C21 [C@H]: H12, C8, C18 anticlockwise seen from C16

SMILES: C=CC[C@H](C#N)c1ccccc1

Atoms in the order of the SMILES: C7, C20, C16, C21, C8, N13, C18, C19, C11, C15, C14, C6

| atom | x (Å) | y (Å) | z (Å) |
| --- | --- | --- | --- |
| H1 | 1.198 | 0.454 | -2.209 |
| C2 | 0.583 | -2.051 | -1.024 |
| C3 | 0.064 | -0.671 | -0.792 |
| H4 | 1.635 | 0.412 | 1.099 |
| S5 | -0.376 | -0.561 | 1.958 |
| H6 | 1.467 | 0.533 | 2.871 |
| H7 | 0.551 | 1.648 | 1.830 |
| H8 | -1.610 | 1.651 | 0.817 |
| C9 | -1.425 | 1.061 | -0.081 |
| O10 | 0.280 | -1.892 | 2.034 |
| F11 | -0.453 | -2.856 | -1.402 |
| H12 | -2.360 | 1.023 | -0.636 |
| C13 | 0.956 | 0.643 | 1.918 |
| C14 | 0.438 | 0.432 | -1.442 |
| H15 | -1.808 | -1.095 | 0.215 |
| H16 | 0.352 | 2.320 | -0.425 |
| H17 | -0.717 | 2.221 | -1.806 |
| F18 | 1.478 | -2.048 | -2.045 |
| C19 | -0.311 | 1.647 | -0.973 |
| H20 | 1.045 | -2.494 | -0.146 |
| C21 | -0.986 | -0.379 | 0.239 |

Bonds of each atom but hydrogen, with their lengths:
C2: C3 1.493, F11 1.365, F18 1.358, H20 1.087
C3: C2 1.493, C14 1.334, C21 1.500
S5: O10 1.486, C13 1.796, C21 1.833
C9: H8 1.090, H12 1.088, C19 1.543, C21 1.539
O10: S5 1.486
F11: C2 1.365
C13: H4 1.089, S5 1.796, H6 1.087, H7 1.087
C14: H1 1.080, C3 1.334, C19 1.502
F18: C2 1.358
C19: C9 1.543, C14 1.502, H16 1.092, H17 1.090
C21: C3 1.500, S5 1.833, C9 1.539, H15 1.090

Double bonds: C3=C14, S5=O10

SMILES: C[S@](=O)[C@H]1CCC=C1C(F)F

Atoms in the order of the SMILES: C13, S5, O10, C21, C9, C19, C14, C3, C2, F18, F11

| atom | x (Å) | y (Å) | z (Å) |
| --- | --- | --- | --- |
| C1 | -0.693 | -0.124 | 2.409 |
| H2 | -1.134 | -0.208 | 3.399 |
| O3 | -1.957 | 1.329 | -3.760 |
| O4 | 2.042 | 0.371 | 0.884 |
| H5 | 0.042 | -1.852 | -0.600 |
| C6 | -0.881 | 0.061 | -2.081 |
| H7 | 2.558 | 0.385 | 1.694 |
| H8 | 0.501 | 1.181 | -0.786 |
| S9 | 0.585 | -1.391 | 2.322 |
| H10 | 2.167 | -1.688 | 0.643 |
| O11 | -0.838 | 2.435 | -2.257 |
| C12 | 1.433 | -0.889 | 0.791 |
| N13 | -1.261 | 1.411 | -2.773 |
| C14 | 0.473 | -0.893 | -0.343 |
| C15 | 0.101 | 0.208 | -1.007 |
| H16 | -0.255 | 0.864 | 2.295 |
| H17 | -1.462 | -0.286 | 1.659 |
| O18 | -1.419 | -0.914 | -2.489 |

Bonds of each atom but hydrogen, with their lengths:
C1: H2 1.087, S9 1.802, H16 1.087, H17 1.086
O3: N13 1.210
O4: H7 0.960, C12 1.403
C6: N13 1.564, C15 1.463, O18 1.186
S9: C1 1.802, C12 1.821
O11: N13 1.222
C12: O4 1.403, S9 1.821, H10 1.095, C14 1.486
N13: O3 1.210, C6 1.564, O11 1.222
C14: H5 1.082, C12 1.486, C15 1.338
C15: C6 1.463, H8 1.075, C14 1.338
O18: C6 1.186

Double bonds: C6=O18, O11=N13, C14=C15

C12 [C@H]: H10, O4, C14 anticlockwise seen from S9
C14=C15 E: C12 and C6 on opposite sides

SMILES: CS[C@H](O)/C=C/C(=O)[N+](=O)[O-]

Atoms in the order of the SMILES: C1, S9, C12, O4, C14, C15, C6, O18, N13, O11, O3

| atom | x (Å) | y (Å) | z (Å) |
| --- | --- | --- | --- |
| C1 | 0.239 | -1.602 | 1.451 |
| H2 | 0.119 | -0.432 | 3.775 |
| C3 | -1.828 | -0.483 | -1.053 |
| C4 | 0.548 | 0.240 | 3.032 |
| C5 | -1.148 | 1.218 | -2.641 |
| H6 | -0.617 | 2.912 | -3.851 |
| H7 | -3.170 | 0.889 | -2.003 |
| H8 | 0.955 | 1.272 | -3.049 |
| H9 | -1.006 | -2.707 | 0.173 |
| N10 | 0.228 | -0.281 | 1.717 |
| C11 | -2.141 | 0.568 | -1.905 |
| H12 | 0.017 | 0.359 | 0.970 |
| N13 | 2.713 | -0.801 | 3.291 |
| C14 | -0.511 | -0.919 | -0.908 |
| C15 | 0.482 | -0.269 | -1.639 |
| H16 | 0.113 | 1.229 | 3.134 |
| O17 | 2.576 | 1.460 | 3.441 |
| H18 | -1.934 | 1.943 | -4.501 |
| H19 | -2.226 | 3.010 | -3.135 |
| C20 | 0.168 | 0.783 | -2.492 |
| O21 | 0.554 | -2.438 | 2.290 |
| H22 | -2.616 | -0.972 | -0.492 |
| C23 | 2.049 | 0.375 | 3.274 |
| H24 | 0.663 | -2.624 | -0.334 |
| C25 | -1.499 | 2.335 | -3.581 |
| H26 | 3.709 | -0.785 | 3.409 |
| H27 | 1.512 | -0.590 | -1.542 |
| H28 | 2.217 | -1.663 | 3.122 |
| C29 | -0.165 | -2.026 | 0.046 |

Bonds of each atom but hydrogen, with their lengths:
C1: N10 1.348, O21 1.226, C29 1.522
C3: C11 1.389, C14 1.395, H22 1.084
C4: H2 1.090, N10 1.450, H16 1.085, C23 1.526
C5: C11 1.397, C20 1.394, C25 1.501
N10: C1 1.348, C4 1.450, H12 1.006
C11: C3 1.389, C5 1.397, H7 1.082
N13: C23 1.351, H26 1.003, H28 1.009
C14: C3 1.395, C15 1.394, C29 1.502
C15: C14 1.394, C20 1.390, H27 1.083
O17: C23 1.218
C20: C5 1.394, H8 1.081, C15 1.390
O21: C1 1.226
C23: C4 1.526, N13 1.351, O17 1.218
C25: C5 1.501, H6 1.088, H18 1.091, H19 1.088
C29: C1 1.522, H9 1.090, C14 1.502, H24 1.090

Double bonds: C1=O21, O17=C23
Aromatic bonds: C3:C11, C3:C14, C5:C11, C5:C20, C14:C15, C15:C20

SMILES: Cc1ccc(CC(=O)NCC(N)=O)cc1

Atoms in the order of the SMILES: C25, C5, C11, C3, C14, C29, C1, O21, N10, C4, C23, N13, O17, C15, C20